Bond dissociation enthalpies (computed, isolated molecules, 298.15 K, ±0.5 kcal/mol)

CSC1CCC(C(C)=O)C1

| bond | radicals formed | bond dissociation enthalpy (kcal/mol) |
| --- | --- | --- |
| C-H | CSC1[CH]CC(C(C)=O)C1 + hydrogen atom ([H]) | 96.6 |
| C-H | [CH2]C(=O)C1CCC(SC)C1 + hydrogen atom ([H]) | 96.5 |
| C-H | CSC1[CH]C(C(C)=O)CC1 + hydrogen atom ([H]) | 96.1 |
| C-H | CSC1C[CH]C(C(C)=O)C1 + hydrogen atom ([H]) | 96.0 |
| C-H | [CH2]SC1CCC(C(C)=O)C1 + hydrogen atom ([H]) | 93.6 |
| C-H | CS[C]1CCC(C(C)=O)C1 + hydrogen atom ([H]) | 91.7 |
| C-H | CSC1CC[C](C(C)=O)C1 + hydrogen atom ([H]) | 87.4 |
| C-C | CSC1CCC([C]=O)C1 + methyl radical ([CH3]) | 84.3 |
| C-C | CSC1C[CH]CC1 + acetyl radical (C[C]=O) | 81.2 |
| C-S | methyl radical ([CH3]) + CC(=O)C1CCC([S])C1 | 74.3 |
| C-S | C[S] + CC(=O)C1C[CH]CC1 | 71.2 |

CSC1CCC(C(F)F)C1

| bond | radicals formed | bond dissociation enthalpy (kcal/mol) |
| --- | --- | --- |
| C-F | CSC1CCC([CH]F)C1 + fluorine atom ([F]) | 122.0 |
| C-H | CSC1CCC([C](F)F)C1 + hydrogen atom ([H]) | 101.5 |
| C-H | CSC1CC[C](C(F)F)C1 + hydrogen atom ([H]) | 97.6 |
| C-H | CSC1C[CH]C(C(F)F)C1 + hydrogen atom ([H]) | 97.5 |
| C-H | CSC1[CH]CC(C(F)F)C1 + hydrogen atom ([H]) | 96.7 |
| C-H | CSC1[CH]C(C(F)F)CC1 + hydrogen atom ([H]) | 95.9 |
| C-H | [CH2]SC1CCC(C(F)F)C1 + hydrogen atom ([H]) | 93.5 |
| C-C | CSC1C[CH]CC1 + F[CH]F | 93.4 |
| C-H | CS[C]1CCC(C(F)F)C1 + hydrogen atom ([H]) | 90.9 |
| C-S | methyl radical ([CH3]) + FC(F)C1CCC([S])C1 | 74.1 |
| C-S | C[S] + FC(F)C1C[CH]CC1 | 70.4 |

CSC1CCC(C2CC2)C1

| bond | radicals formed | bond dissociation enthalpy (kcal/mol) |
| --- | --- | --- |
| C-H | CSC1CCC(C2[CH]C2)C1 + hydrogen atom ([H]) | 108.8 |
| C-H | CSC1CCC([C]2CC2)C1 + hydrogen atom ([H]) | 106.5 |
| C-H | CSC1C[CH]C(C2CC2)C1 + hydrogen atom ([H]) | 96.7 |
| C-H | CSC1[CH]C(C2CC2)CC1 + hydrogen atom ([H]) | 96.3 |
| C-C | CSC1C[CH]CC1 + [CH]1CC1 | 95.4 |
| C-H | CSC1[CH]CC(C2CC2)C1 + hydrogen atom ([H]) | 95.3 |
| C-H | [CH2]SC1CCC(C2CC2)C1 + hydrogen atom ([H]) | 93.6 |
| C-H | CSC1CC[C](C2CC2)C1 + hydrogen atom ([H]) | 93.3 |
| C-H | CS[C]1CCC(C2CC2)C1 + hydrogen atom ([H]) | 90.0 |
| C-S | methyl radical ([CH3]) + [S]C1CCC(C2CC2)C1 | 73.9 |
| C-S | C[S] + [CH]1CCC(C2CC2)C1 | 70.3 |

CSC1CCC(CC(C)=O)C1

| bond | radicals formed | bond dissociation enthalpy (kcal/mol) |
| --- | --- | --- |
| C-H | CSC1C[CH]C(CC(C)=O)C1 + hydrogen atom ([H]) | 97.0 |
| C-H | CSC1[CH]CC(CC(C)=O)C1 + hydrogen atom ([H]) | 96.8 |
| C-H | [CH2]C(=O)CC1CCC(SC)C1 + hydrogen atom ([H]) | 96.4 |
| C-H | CSC1[CH]C(CC(C)=O)CC1 + hydrogen atom ([H]) | 95.9 |
| C-H | CSC1CC[C](CC(C)=O)C1 + hydrogen atom ([H]) | 95.3 |
| C-H | [CH2]SC1CCC(CC(C)=O)C1 + hydrogen atom ([H]) | 93.3 |
| C-H | CSC1CCC([CH]C(C)=O)C1 + hydrogen atom ([H]) | 92.2 |
| C-H | CS[C]1CCC(CC(C)=O)C1 + hydrogen atom ([H]) | 90.6 |
| C-C | CSC1CCC(C[C]=O)C1 + methyl radical ([CH3]) | 84.7 |
| C-C | [CH2]C1CCC(SC)C1 + acetyl radical (C[C]=O) | 84.0 |
| C-C | CSC1C[CH]CC1 + [CH2]C(C)=O | 81.6 |
| C-S | methyl radical ([CH3]) + CC(=O)CC1CCC([S])C1 | 73.9 |
| C-S | C[S] + CC(=O)CC1C[CH]CC1 | 70.5 |

CSC1CCC(N)C1

| bond | radicals formed | bond dissociation enthalpy (kcal/mol) |
| --- | --- | --- |
| N-H | CSC1CCC([NH])C1 + hydrogen atom ([H]) | 100.9 |
| C-H | CSC1[CH]C(N)CC1 + hydrogen atom ([H]) | 97.8 |
| C-H | CSC1C[CH]C(N)C1 + hydrogen atom ([H]) | 97.3 |
| C-H | CSC1[CH]CC(N)C1 + hydrogen atom ([H]) | 96.5 |
| C-H | [CH2]SC1CCC(N)C1 + hydrogen atom ([H]) | 93.3 |
| C-H | CS[C]1CCC(N)C1 + hydrogen atom ([H]) | 91.0 |
| C-H | CSC1CC[C](N)C1 + hydrogen atom ([H]) | 90.9 |
| C-N | CSC1C[CH]CC1 + amino radical ([NH2]) | 84.3 |
| C-S | methyl radical ([CH3]) + NC1CCC([S])C1 | 72.9 |
| C-S | C[S] + NC1C[CH]CC1 | 70.6 |

CSC1CCC([Si](C)(C)C)C1

| bond | radicals formed | bond dissociation enthalpy (kcal/mol) |
| --- | --- | --- |
| C-H | [CH2][Si](C)(C)C1CCC(SC)C1 + hydrogen atom ([H]) | 101.4 |
| C-H | CSC1[CH]CC([Si](C)(C)C)C1 + hydrogen atom ([H]) | 95.7 |
| C-H | CSC1C[CH]C([Si](C)(C)C)C1 + hydrogen atom ([H]) | 95.2 |
| C-H | [CH2]SC1CCC([Si](C)(C)C)C1 + hydrogen atom ([H]) | 93.6 |
| C-H | CSC1[CH]C([Si](C)(C)C)CC1 + hydrogen atom ([H]) | 93.6 |
| C-Si | CSC1CCC([Si](C)C)C1 + methyl radical ([CH3]) | 92.9 |
| C-H | CSC1CC[C]([Si](C)(C)C)C1 + hydrogen atom ([H]) | 92.2 |
| C-H | CS[C]1CCC([Si](C)(C)C)C1 + hydrogen atom ([H]) | 90.6 |
| C-Si | CSC1C[CH]CC1 + C[Si](C)C | 85.9 |
| C-S | methyl radical ([CH3]) + C[Si](C)(C)C1CCC([S])C1 | 73.7 |
| C-S | C[S] + C[Si](C)(C)C1C[CH]CC1 | 70.5 |

C[Si](C)(C)C1CCC(c2ccc(C#N)cc2)C1

| bond | radicals formed | bond dissociation enthalpy (kcal/mol) |
| --- | --- | --- |
| C-C | C[Si](C)(C)C1CCC(c2cc[c]cc2)C1 + [C]#N | 134.6 |
| C-H | C[Si](C)(C)C1CCC(c2c[c]c(C#N)cc2)C1 + hydrogen atom ([H]) | 114.2 |
| C-H | C[Si](C)(C)C1CCC(c2[c]cc(C#N)cc2)C1 + hydrogen atom ([H]) | 112.5 |
| C-H | [CH2][Si](C)(C)C1CCC(c2ccc(C#N)cc2)C1 + hydrogen atom ([H]) | 101.3 |
| C-C | C[Si](C)(C)C1C[CH]CC1 + N#Cc1cc[c]cc1 | 100.8 |
| C-H | C[Si](C)(C)C1C[CH]C(c2ccc(C#N)cc2)C1 + hydrogen atom ([H]) | 96.2 |
| C-H | C[Si](C)(C)C1[CH]CC(c2ccc(C#N)cc2)C1 + hydrogen atom ([H]) | 94.9 |
| C-H | C[Si](C)(C)C1[CH]C(c2ccc(C#N)cc2)CC1 + hydrogen atom ([H]) | 94.8 |
| C-Si | methyl radical ([CH3]) + C[Si](C)C1CCC(c2ccc(C#N)cc2)C1 | 93.1 |
| C-H | C[Si](C)(C)[C]1CCC(c2ccc(C#N)cc2)C1 + hydrogen atom ([H]) | 92.2 |
| C-Si | C[Si](C)C + N#Cc1ccc(C2C[CH]CC2)cc1 | 85.7 |
| C-H | C[Si](C)(C)C1CC[C](c2ccc(C#N)cc2)C1 + hydrogen atom ([H]) | 82.2 |

trimethylsilylcyclopentane (C[Si](C)(C)C1CCCC1)

| bond | radicals formed | bond dissociation enthalpy (kcal/mol) |
| --- | --- | --- |
| C-H | [CH2][Si](C)(C)C1CCCC1 + hydrogen atom ([H]) | 101.1 |
| C-H | C[Si](C)(C)C1C[CH]CC1 + hydrogen atom ([H]) | 96.2 |
| C-H | C[Si](C)(C)C1[CH]CCC1 + hydrogen atom ([H]) | 94.7 |
| C-Si | methyl radical ([CH3]) + C[Si](C)C1CCCC1 | 92.9 |
| C-H | C[Si](C)(C)[C]1CCCC1 + hydrogen atom ([H]) | 91.8 |
| C-Si | C[Si](C)C + [CH]1CCCC1 | 85.1 |